Geometry, computed (gas phase, Å, at the energy minimum)

30
C8H13N3O4S2
N 1.2643 1.2890 -3.9726
C 1.1151 -0.7237 2.8714
H 2.7359 -1.6977 0.9021
H -0.4054 -2.4131 0.3995
C 0.3801 -1.7036 0.6489
H -2.1026 -0.8585 -1.1757
H -1.8403 1.7929 -1.1599
H -3.6862 -0.3234 0.6927
S 1.8786 -2.7080 0.7068
O 1.0296 -1.4265 4.0107
H 1.2602 0.0653 -0.1570
C -0.0619 -0.9472 1.9603
H -0.2206 2.2303 -0.6036
H 1.8518 1.9779 -4.4066
H 0.0777 1.2098 1.6706
O 2.0476 -0.0025 2.6147
H 1.6666 0.3796 -3.8254
H -0.8013 -1.5476 2.4811
C -0.6496 0.4191 1.4930
N -2.0362 -0.6275 -0.1879
C 0.4504 1.8093 -2.9999
O 0.2603 3.0023 -2.8569
H -1.5728 0.6666 2.0104
N -0.2320 0.8872 -2.2191
O -3.1925 0.1918 0.0515
C -0.8578 0.2348 -0.0037
C 0.3928 -0.5714 -0.3532
S 0.2518 -0.7738 -2.1333
C -0.8409 1.4123 -0.9670
H 1.8376 -1.2436 4.5083

Structure: NC(=O)N1C[C@]2(NO)C[C@H](C(=O)O)[C@H](S)[C@H]2S1

54
C17H32F2O2Si
H 0.3177 0.9263 3.3237
O -1.1049 -1.0042 3.8051
C -0.9136 1.3071 0.8551
H 1.1883 -2.2962 -0.0999
C -0.4834 -0.1952 0.7599
H -2.8476 -1.7414 2.9670
C 0.8892 1.0274 2.4003
C -1.7921 -0.5796 1.5294
H -3.4441 2.9227 2.6884
F 2.3237 2.5343 3.5019
C -1.6267 -0.8174 -1.4338
H -1.3563 -2.4992 2.3850
C 2.2960 1.3631 2.8049
C -0.3034 -0.7948 -0.6599
C 0.8004 -0.2852 1.6099
H -0.3190 -0.6354 -4.5860
C 2.3889 0.9864 -3.7396
H 0.2131 -2.7292 -1.5040
H 2.7672 0.5988 3.4227
H 1.0654 -1.5566 -5.1672
C 2.9462 -1.7394 -2.5376
H 3.5938 -1.9151 -3.3987
C 0.1887 -2.2389 -0.5294
H -1.4373 -1.0370 -2.4832
C 0.2343 2.0735 1.4909
H 3.5690 -1.3428 -1.7334
H -1.2635 -1.5706 4.5611
H -0.4887 -2.8122 0.1075
H -4.6028 2.8784 1.3392
F 3.0927 1.5465 1.7105
H -1.2889 1.7463 -0.0686
H 2.5554 -2.7034 -2.2132
C -3.5811 2.6590 1.6351
O -3.3680 1.2802 1.4281
Si 1.5902 -0.5303 -2.9900
C 0.4793 -1.3128 -4.2788
H 0.1594 1.0010 -1.7579
H -2.5460 -0.9192 0.8206
H -2.8960 3.2632 1.0329
C -1.8077 -1.5489 2.6893
H -1.8780 1.1955 2.8437
H 2.9638 0.7269 -4.6300
C -2.0661 0.9009 1.8053
H 0.9438 2.3943 0.7261
H -0.0944 2.9554 2.0413
H 1.6410 1.7261 -4.0300
C 0.6851 0.0871 -1.4559
H 1.4988 0.4359 -0.8098
H 0.8067 -1.1534 2.2666
H -2.1420 0.1425 -1.3802
H 0.0185 -2.2361 -3.9259
H 3.0696 1.4629 -3.0321
H -2.3031 -1.5863 -1.0614
H 1.6686 -0.3608 0.9554

Structure: CO[C@H]1[C@H](CO)[C@]2(C(C)(C)C[Si](C)(C)C)C[C@@H](C(F)F)C[C@H]12

25
C7H13NO3S
H -1.7468 -3.9483 -0.5194
S -0.1141 -0.3045 -1.9893
O 1.4645 0.4508 0.0063
H 0.8650 -2.4285 -2.4286
C 0.5963 3.4919 2.4386
C -0.0128 2.7051 1.3221
H -0.0090 3.3803 3.3307
C 0.1329 2.2068 -0.9399
H -2.0286 -2.3982 -1.3335
C 0.6353 0.7763 -0.8034
H 1.5984 3.1086 2.6234
H -0.9535 2.2005 -1.0092
H -0.7098 -2.9019 1.3593
C -1.3034 -3.2093 -1.1837
O -0.8994 1.8990 1.4216
H 0.5572 2.6466 -1.8396
H 1.6316 -1.6154 -1.0317
O 0.5745 3.0075 0.1402
H -1.1056 -3.6823 -2.1447
C -0.2617 -2.1528 0.7093
H -0.9214 -1.2754 0.6818
N -0.0598 -2.7362 -0.6067
H 0.6953 -1.8465 1.1240
C 0.6906 -1.9128 -1.4875
H 0.6842 4.5387 2.1601

Structure: CC(=O)OCC(=O)SCN(C)C

32
C14H13F2NO2
H 3.1733 -1.6524 1.0325
C 0.5694 0.0187 -0.4084
F 5.1385 -1.8631 -0.3400
O -3.5311 0.9230 0.7831
C -2.7410 1.4713 2.9428
N 1.0627 0.1736 -1.6718
C 4.3950 -1.5160 -1.4190
H -1.3943 -0.3960 -2.6893
C -0.7333 0.5427 -0.1363
F 5.0793 -0.5549 -2.0949
H -2.8482 0.6402 3.6411
C -2.5791 0.9332 1.5424
H 4.3294 -2.3877 -2.0700
H -2.7153 0.7499 -2.9434
C 0.7638 -0.7518 1.9028
H -0.8754 -0.3057 3.1629
C 2.5848 -1.1485 0.2782
H 1.3308 -1.2550 2.6741
C -0.4661 -0.2220 2.1667
C 2.2501 -0.3111 -1.9380
H -3.6449 2.0707 2.9826
C -1.2323 0.4105 1.1511
H -0.7597 1.7738 -1.8614
H -1.8763 2.0555 3.2508
C -2.1534 0.1978 -2.1832
C -1.4722 1.2106 -1.2604
C 1.3089 -0.6360 0.6043
H -3.4352 -0.2120 -0.7973
H -2.2166 1.8986 -0.8681
H 2.6189 -0.1631 -2.9462
C 3.0597 -0.9871 -0.9926
O -2.9904 -0.7076 -1.4949

Structure: CC(=O)c1ccc2cc(C(F)F)cnc2c1CCO

28
C9H16NOP
H -1.6117 -2.8348 -0.1336
H 2.3193 2.0226 -1.9117
H -1.4177 -4.4029 0.8275
H -1.0205 -0.7207 2.4938
N -0.6632 -0.5871 0.4633
H 1.8100 -1.3442 1.5001
P 0.2171 0.8448 -2.2086
H -0.3293 -3.1942 2.6311
H 2.4007 0.5712 3.0228
C -0.4457 1.5460 -0.6866
H 1.0840 3.1142 -2.5689
H -0.1863 -1.0126 -0.3214
C -0.3788 -1.1970 1.7449
C -0.7395 0.7882 0.3875
C 1.4915 2.1030 -2.6140
C 1.0530 -0.9580 2.1770
H -1.9892 0.7886 -3.2182
H -1.1279 1.2498 1.2896
H -1.3028 2.4210 -3.3255
C -1.0796 1.3563 -3.4066
C -0.6629 -2.6717 1.7424
H -0.6418 2.6107 -0.6176
H -0.7435 1.1394 -4.4206
C -1.2580 -3.3373 0.7554
H 0.6195 0.8155 3.4030
O 1.3252 -1.1853 3.5585
H 1.8750 1.9203 -3.6177
C 1.4031 0.1542 3.0541

Structure: C=C[C@H](N/C=C\P(C)C)[C@H]1CO1

28
C9H16NOP
H -0.2246 0.0411 4.6199
H -3.1439 0.6448 1.8597
H -0.7171 -1.5436 3.9868
H -0.8305 -0.9971 -3.8627
H 3.1688 0.4158 -0.4036
H 0.6575 0.6865 0.0204
C -1.1195 -0.0216 -3.4919
C 0.8413 0.0220 -1.9367
C -2.5716 0.2765 2.7093
H -2.9508 -0.7066 2.9934
H -0.7015 1.5748 -2.1906
H 2.1720 1.1682 -3.2525
H -2.0132 0.4214 -3.9066
H -2.7123 0.9649 3.5423
C -0.3996 0.6007 -2.5612
C 3.1628 1.0200 -1.2998
C -0.1547 -0.6348 3.7675
H -1.3973 -2.0661 1.3435
N 0.7018 -0.1779 -0.5054
H -0.2306 -2.0093 -0.7379
C 2.0237 0.9240 -2.2061
C -0.1566 -1.1628 -0.0632
H 4.1225 1.3299 -1.6913
C -0.8246 -1.1756 1.1059
P -0.7913 0.2069 2.2617
H 0.8924 -0.8935 3.6206
H 1.0445 -0.9499 -2.3964
O 2.1525 2.0413 -1.3250

Structure: C=C[C@H](N/C=C\P(C)C)[C@@H]1CO1